# Bond strengths, computed (isolated molecules, 298.15 K, ±2 kJ/mol)

## CC(=O)ONCBr

bond: radicals formed | bond dissociation enthalpy (kJ/mol)
N-O: CC([O])=O + [NH]CBr | 243.8
C-Br: [CH2]NOC(C)=O + bromine atom, [Br] | 287.5
C-O: acetyl radical, C[C]=O + [O]NCBr | 301.5
C-N: CC(=O)O[NH] + [CH2]Br | 321.5
N-H: CC(=O)O[N]CBr + hydrogen atom, [H] | 379.6
C-C: methyl radical, [CH3] + O=[C]ONCBr | 402.0
C-H: CC(=O)ON[CH]Br + hydrogen atom, [H] | 409.5
C-H: [CH2]C(=O)ONCBr + hydrogen atom, [H] | 413.4

## CC(=O)ONCC(C)C

N-O: CC([O])=O + CC(C)C[NH] | 236.6
C-O: acetyl radical, C[C]=O + CC(C)CN[O] | 287.7
C-N: CC(=O)O[NH] + [CH2]C(C)C | 316.7
C-C: [CH2]NOC(C)=O + isopropyl radical, C[CH]C | 353.5
N-H: CC(=O)O[N]CC(C)C + hydrogen atom, [H] | 365.5
C-C: C[CH]CNOC(C)=O + methyl radical, [CH3] | 371.6
C-C: methyl radical, [CH3] + CC(C)CNO[C]=O | 394.3
C-H: CC(=O)ON[CH]C(C)C + hydrogen atom, [H] | 399.6
C-H: C[C](C)CNOC(C)=O + hydrogen atom, [H] | 403.4
C-H: [CH2]C(=O)ONCC(C)C + hydrogen atom, [H] | 412.4
C-H: [CH2]C(C)CNOC(C)=O + hydrogen atom, [H] | 425.8

## CC(=O)ONCC(F)(F)F

N-O: CC([O])=O + [NH]CC(F)(F)F | 235.9
C-O: acetyl radical, C[C]=O + [O]NCC(F)(F)F | 294.8
C-N: CC(=O)O[NH] + [CH2]C(F)(F)F | 314.6
N-H: CC(=O)O[N]CC(F)(F)F + hydrogen atom, [H] | 370.8
C-C: [CH2]NOC(C)=O + F[C](F)F | 394.4
C-C: methyl radical, [CH3] + O=[C]ONCC(F)(F)F | 401.2
C-H: CC(=O)ON[CH]C(F)(F)F + hydrogen atom, [H] | 405.7
C-H: [CH2]C(=O)ONCC(F)(F)F + hydrogen atom, [H] | 416.2
C-F: CC(=O)ONC[C](F)F + fluorine atom, [F] | 530.0

## CC(=O)ONCC(N)=O

N-O: CC([O])=O + [NH]CC(N)=O | 233.5
C-O: acetyl radical, C[C]=O + NC(=O)CN[O] | 291.1
C-N: CC(=O)O[NH] + [CH2]C(N)=O | 305.5
C-C: [CH2]NOC(C)=O + N[C]=O | 353.6
N-H: CC(=O)O[N]CC(N)=O + hydrogen atom, [H] | 374.8
C-H: CC(=O)ON[CH]C(N)=O + hydrogen atom, [H] | 386.4
C-C: methyl radical, [CH3] + NC(=O)CNO[C]=O | 395.9
C-H: [CH2]C(=O)ONCC(N)=O + hydrogen atom, [H] | 413.3
C-N: CC(=O)ONC[C]=O + amino radical, [NH2] | 422.1
N-H: CC(=O)ONCC([NH])=O + hydrogen atom, [H] | 480.3

## CC(=O)ONCC1CC1

N-O: CC([O])=O + [NH]CC1CC1 | 239.0
C-O: acetyl radical, C[C]=O + [O]NCC1CC1 | 290.0
C-N: CC(=O)O[NH] + [CH2]C1CC1 | 305.7
N-H: CC(=O)O[N]CC1CC1 + hydrogen atom, [H] | 368.8
C-C: methyl radical, [CH3] + O=[C]ONCC1CC1 | 394.5
C-H: CC(=O)ON[CH]C1CC1 + hydrogen atom, [H] | 396.9
C-C: [CH2]NOC(C)=O + [CH]1CC1 | 399.2
C-H: [CH2]C(=O)ONCC1CC1 + hydrogen atom, [H] | 416.6
C-H: CC(=O)ONC[C]1CC1 + hydrogen atom, [H] | 448.5
C-H: CC(=O)ONCC1[CH]C1 + hydrogen atom, [H] | 455.7

## CC(=O)ONCC1CCC1

N-O: CC([O])=O + [NH]CC1CCC1 | 237.9
C-O: acetyl radical, C[C]=O + [O]NCC1CCC1 | 289.6
C-N: CC(=O)O[NH] + [CH2]C1CCC1 | 312.5
C-C: [CH2]NOC(C)=O + [CH]1CCC1 | 364.0
N-H: CC(=O)O[N]CC1CCC1 + hydrogen atom, [H] | 366.5
C-C: methyl radical, [CH3] + O=[C]ONCC1CCC1 | 393.7
C-H: CC(=O)ON[CH]C1CCC1 + hydrogen atom, [H] | 398.1
C-H: CC(=O)ONC[C]1CCC1 + hydrogen atom, [H] | 410.1
C-H: [CH2]C(=O)ONCC1CCC1 + hydrogen atom, [H] | 411.9
C-H: CC(=O)ONCC1C[CH]C1 + hydrogen atom, [H] | 417.8
C-H: CC(=O)ONCC1[CH]CC1 + hydrogen atom, [H] | 419.5